**Conformers, computed (gas phase, atoms numbered as in the SMILES, hydrogens last, machine-learned potential, ±0.004 eV)**

**C=C[C@@H](O/C=C\c1ccccc1)c1ccco1**

conformer  shape                                                                                         energy above the lowest (eV)
1          C1-C2-C3-O4 6°; C2-C3-O4-C5 -160°; C3-O4-C5-C6 -155°; C5-C6-C7-C8 175°; C2-C3-C13-C14 -115°   0.000
2          C1-C2-C3-O4 121°; C2-C3-O4-C5 -69°; C3-O4-C5-C6 -176°; C5-C6-C7-C8 -3°; C2-C3-C13-C14 127°    0.014
3          C1-C2-C3-O4 120°; C2-C3-O4-C5 -70°; C3-O4-C5-C6 171°; C5-C6-C7-C8 -178°; C2-C3-C13-C14 126°   0.014
4          C1-C2-C3-O4 4°; C2-C3-O4-C5 -167°; C3-O4-C5-C6 -179°; C5-C6-C7-C8 -170°; C2-C3-C13-C14 124°   0.015
5          C1-C2-C3-O4 124°; C2-C3-O4-C5 -71°; C3-O4-C5-C6 -177°; C5-C6-C7-C8 175°; C2-C3-C13-C14 -114°  0.019

**C[C@@H](C(=O)NCCl)C(C)(C)C**

conformer  shape                                                                     energy above the lowest (eV)
1          C1-C2-C3-O4 52°; C2-C3-N5-C6 -172°; C3-N5-C6-Cl7 88°; C1-C2-C8-C9 -52°    0.000
2          C1-C2-C3-O4 57°; C2-C3-N5-C6 172°; C3-N5-C6-Cl7 -90°; C1-C2-C8-C9 -52°    0.025
3          C1-C2-C3-O4 -146°; C2-C3-N5-C6 170°; C3-N5-C6-Cl7 -86°; C1-C2-C8-C9 169°  0.059
4          C1-C2-C3-O4 55°; C2-C3-N5-C6 13°; C3-N5-C6-Cl7 71°; C1-C2-C8-C9 70°       0.124